**Enthalpies of isomers, calculated (gas phase, 298.15 K)**

C5H6FNO3S (±0.5 kcal/mol)

| isomer | relative enthalpy (kcal/mol) |
| --- | --- |
| C[S@@](=O)[C@@H]1C(=O)NC(=O)[C@H]1F | 0.0 |
| CS(=O)(=O)Cc1ncc(F)o1 | 19.5 |
| CS(=O)(=O)c1cc(CF)on1 | 48.9 |
| CS(=O)(=O)c1cc(CF)no1 | 49.7 |

C12H14F2 (±0.6 kcal/mol)

| isomer | relative enthalpy (kcal/mol) |
| --- | --- |
| Cc1ccc([C@@H]2CC[C@H]2C(F)F)cc1 | 0.0 |
| FC(F)[C@@H]1CC[C@H]1Cc1ccccc1 | 1.0 |

C5H8O6 (±0.2 kcal/mol)

| isomer | relative enthalpy (kcal/mol) |
| --- | --- |
| O=C(O)C[C@@H](O)[C@@H](O)C(=O)O | 0.0 |
| O=C(O)C[C@@H](O)[C@H](O)C(=O)O | 0.0 |

C13H21N3O3S2 (±0.3 kcal/mol)

| isomer | relative enthalpy (kcal/mol) |
| --- | --- |
| CCO[C@@]1(S(C)(=O)=O)CC[C@](S)(C(C)C)c2nncnc21 | 0.0 |
| CCO[C@@]1(S(C)(=O)=O)CC[C@@](S)(C(C)C)c2nncnc21 | 3.2 |

C11H11NO3 (±0.2 kcal/mol)

| isomer | relative enthalpy (kcal/mol) |
| --- | --- |
| O=[N+]([O-])/C=C/[C@@H]1C[C@H]1Oc1ccccc1 | 0.0 |
| O=[N+]([O-])/C=C/[C@@H]1C[C@@H]1Oc1ccccc1 | 0.2 |
| O=[N+]([O-])/C=C\[C@@H]1C[C@@H]1Oc1ccccc1 | 1.4 |
| O=[N+]([O-])/C=C\[C@@H]1C[C@H]1Oc1ccccc1 | 2.3 |

C9H13N5O2S (±0.3 kcal/mol)

| isomer | relative enthalpy (kcal/mol) |
| --- | --- |
| C(=N\[C@@H]1CSC[C@@H]2OCO[C@@H]2C1)/c1nnn[nH]1 | 0.0 |
| C(=N\[C@@H]1CSC[C@@H]2OCO[C@H]2C1)/c1nnn[nH]1 | 2.3 |
| C(=N/[C@@H]1CSC[C@H]2OCO[C@H]2C1)/c1nnn[nH]1 | 2.6 |
| C(=N/[C@@H]1CSC[C@@H]2OCO[C@@H]2C1)/c1nnn[nH]1 | 5.9 |